Calculated bond dissociation enthalpy by substituent (isolated molecules, 298.15 K, ±0.6 kcal/mol)

{"substituent": "isopropyl", "molecule": "C#Cc1cc(C(C)C)ccn1", "product": "C#Cc1cc(C(C)C)c[c]n1 + [H]", "bond_dissociation_enthalpy_kcal_per_mol": 107.2}
{"substituent": "methylthio", "molecule": "C#Cc1cc(SC)ccn1", "product": "C#Cc1cc(SC)c[c]n1 + [H]", "bond_dissociation_enthalpy_kcal_per_mol": 107.2}
{"substituent": "benzyl", "molecule": "C#Cc1cc(Cc2ccccc2)ccn1", "product": "C#Cc1cc(Cc2ccccc2)c[c]n1 + [H]", "bond_dissociation_enthalpy_kcal_per_mol": 107.3}
{"substituent": "phenyl", "molecule": "C#Cc1cc(-c2ccccc2)ccn1", "product": "C#Cc1cc(-c2ccccc2)c[c]n1 + [H]", "bond_dissociation_enthalpy_kcal_per_mol": 107.5}
{"substituent": "nitro", "molecule": "C#Cc1cc([N+](=O)[O-])ccn1", "product": "C#Cc1cc([N+](=O)[O-])c[c]n1 + [H]", "bond_dissociation_enthalpy_kcal_per_mol": 108.5}

{"substituent": "2-thienyl", "molecule": "CC(=O)CCC(=N)OCc1cccs1", "product": "CC(=O)CCC(=[N])OCc1cccs1 + [H]", "bond_dissociation_enthalpy_kcal_per_mol": 98.4}
{"substituent": "methoxymethyl", "molecule": "COCCOC(=N)CCC(C)=O", "product": "COCCOC(=[N])CCC(C)=O + [H]", "bond_dissociation_enthalpy_kcal_per_mol": 99.0}
{"substituent": "phenoxy", "molecule": "CC(=O)CCC(=N)OCOc1ccccc1", "product": "CC(=O)CCC(=[N])OCOc1ccccc1 + [H]", "bond_dissociation_enthalpy_kcal_per_mol": 99.3}
{"substituent": "mercapto", "molecule": "CC(=O)CCC(=N)OCS", "product": "CC(=O)CCC(=[N])OCS + [H]", "bond_dissociation_enthalpy_kcal_per_mol": 99.8}
{"substituent": "trifluoromethoxy", "molecule": "CC(=O)CCC(=N)OCOC(F)(F)F", "product": "CC(=O)CCC(=[N])OCOC(F)(F)F + [H]", "bond_dissociation_enthalpy_kcal_per_mol": 100.0}

{"substituent": "acetyl", "molecule": "CC(=O)COC(=O)CC(=O)N=[N+]=[N-]", "product": "CC(=O)C[O] + [N-]=[N+]=NC(=O)C[C]=O", "bond_dissociation_enthalpy_kcal_per_mol": 99.5}
{"substituent": "H", "molecule": "COC(=O)CC(=O)N=[N+]=[N-]", "product": "C[O] + [N-]=[N+]=NC(=O)C[C]=O", "bond_dissociation_enthalpy_kcal_per_mol": 100.5}
{"substituent": "amino", "molecule": "[N-]=[N+]=NC(=O)CC(=O)OCN", "product": "[N-]=[N+]=NC(=O)C[C]=O + NC[O]", "bond_dissociation_enthalpy_kcal_per_mol": 100.8}
{"substituent": "carboxy", "molecule": "[N-]=[N+]=NC(=O)CC(=O)OCC(=O)O", "product": "[N-]=[N+]=NC(=O)C[C]=O + [O]CC(=O)O", "bond_dissociation_enthalpy_kcal_per_mol": 101.2}
{"substituent": "benzyl", "molecule": "[N-]=[N+]=NC(=O)CC(=O)OCCc1ccccc1", "product": "[N-]=[N+]=NC(=O)C[C]=O + [O]CCc1ccccc1", "bond_dissociation_enthalpy_kcal_per_mol": 102.5}